# Proton affinities (computed, isolated molecules, 298.15 K, from a machine-learned potential, ±0.4 kcal/mol)

## OCCC1C2CC12

ion formed: atom | proton affinity (kcal/mol)
[OH2+]CCC1C2CC12: O | 196.7

## O=C(O)NCF

OC(=[OH+])NCF: O | 193.0
O=C([OH2+])NCF: O | 166.5